Conformers, calculated (gas phase, atoms numbered as in the SMILES, hydrogens last, from a machine-learned potential, ±0.004 eV):

**CC(=O)Nc1cc(C(C)=O)ccn1**

conformer: shape | relative energy (eV)
1: C1-C2-N4-C5 -179°; C2-N4-C5-C6 -1°; C6-C7-C8-C9 0° | 0.000
2: C1-C2-N4-C5 178°; C2-N4-C5-C6 1°; C6-C7-C8-C9 -179° | 0.073
3: C1-C2-N4-C5 0°; C2-N4-C5-C6 -180°; C6-C7-C8-C9 -180° | 0.195
4: C1-C2-N4-C5 -1°; C2-N4-C5-C6 -179°; C6-C7-C8-C9 0° | 0.207
5: C1-C2-N4-C5 0°; C2-N4-C5-C6 0°; C6-C7-C8-C9 180° | 0.220

**CC(=O)Nc1cc(Cc2ccccc2)ccn1**

1: C1-C2-N4-C5 -177°; C2-N4-C5-C6 1°; C6-C7-C8-C9 -122°; C7-C8-C9-C10 68° | 0.000
2: C1-C2-N4-C5 -177°; C2-N4-C5-C6 -4°; C6-C7-C8-C9 110°; C7-C8-C9-C10 108° | 0.001
3: C1-C2-N4-C5 177°; C2-N4-C5-C6 2°; C6-C7-C8-C9 140°; C7-C8-C9-C10 118° | 0.002
4: C1-C2-N4-C5 -177°; C2-N4-C5-C6 -2°; C6-C7-C8-C9 -180°; C7-C8-C9-C10 88° | 0.007
5: C1-C2-N4-C5 -178°; C2-N4-C5-C6 1°; C6-C7-C8-C9 -85°; C7-C8-C9-C10 90° | 0.010

**CC(=O)Nc1cc(N)ccn1**

1: C1-C2-N4-C5 -178°; C2-N4-C5-C6 -2°; C6-C7-N8-H17 21° | 0.000
2: C1-C2-N4-C5 1°; C2-N4-C5-C6 179°; C6-C7-N8-H17 160° | 0.181
3: C1-C2-N4-C5 -1°; C2-N4-C5-C6 -1°; C6-C7-N8-H17 23° | 0.230

**CC(=O)Nc1cc(S)ccn1**

1: C1-C2-N4-C5 -177°; C2-N4-C5-C6 -1°; C6-C7-S8-H17 0° | 0.000
2: C1-C2-N4-C5 177°; C2-N4-C5-C6 3°; C6-C7-S8-H17 1° | 0.000
3: C1-C2-N4-C5 1°; C2-N4-C5-C6 180°; C6-C7-S8-H17 -180° | 0.188
4: C1-C2-N4-C5 0°; C2-N4-C5-C6 179°; C6-C7-S8-H17 0° | 0.190

**CC(=O)Nc1ccnc(Br)c1**

1: C1-C2-N4-C5 -177°; C2-N4-C5-C6 -1° | 0.000
2: C1-C2-N4-C5 -177°; C2-N4-C5-C6 179° | 0.013
3: C1-C2-N4-C5 0°; C2-N4-C5-C6 179° | 0.153
4: C1-C2-N4-C5 -1°; C2-N4-C5-C6 1° | 0.165

**CC(=O)Nc1ccnc(C(C)=O)c1**

1: C1-C2-N4-C5 178°; C2-N4-C5-C6 1°; N8-C9-C10-C11 1° | 0.000
2: C1-C2-N4-C5 178°; C2-N4-C5-C6 -179°; N8-C9-C10-C11 0° | 0.079
3: C1-C2-N4-C5 0°; C2-N4-C5-C6 179°; N8-C9-C10-C11 0° | 0.158
4: C1-C2-N4-C5 1°; C2-N4-C5-C6 0°; N8-C9-C10-C11 0° | 0.181
5: C1-C2-N4-C5 178°; C2-N4-C5-C6 -179°; N8-C9-C10-C11 177° | 0.268